# Proton affinities, computed (gas phase, 298.15 K, ±0.5 kcal/mol)

## COC(=O)C=CC1CO1

ion formed: atom; proton affinity (kcal/mol)
COC(=[OH+])C=CC1CO1: O; 201.5
C[OH+]C(=O)C=CC1CO1: O; 181.3

## COC(=O)C=CP(C)C

COC(=O)C=C[PH+](C)C: P; 230.8
COC(=[OH+])C=CP(C)C: O; 212.2

## COC(=O)C=C[SiH3]

COC(=[OH+])C=C[SiH3]: O; 198.3
C[OH+]C(=O)C=C[SiH3]: O; 178.3

## O=C(C=CF)OCCl

[OH+]=C(C=CF)OCCl: O; 191.7
O=C(C=CF)[OH+]CCl: O; 171.8

## C#CCC=CC=C=O

C#CCC=CC=C=[OH+]: O; 163.8

## C=C(C)C=CC=C=O

C=C(C)C=CC=C=[OH+]: O; 165.0

## C=CCC=CC=C=O

C=CCC=CC=C=[OH+]: O; 165.2

## CC(=O)C=CC=C=O

CC(=[OH+])C=CC=C=O: O; 214.5